## Proton affinities (computed, gas phase, 298.15 K, from a machine-learned potential, ±0.02 eV)

### OCc1ccc2nc(Cc3ccccc3)[nH]c2c1

ion formed: atom; proton affinity (eV)
- OCc1ccc2[nH+]c(Cc3ccccc3)[nH]c2c1: N; 10.299

### OCc1ccc2nc(Cl)[nH]c2c1

- OCc1ccc2[nH+]c(Cl)[nH]c2c1: N; 9.748
- [OH2+]Cc1ccc2nc(Cl)[nH]c2c1: O; 8.348

### OCc1ccc2nc(F)[nH]c2c1

- OCc1ccc2[nH+]c(F)[nH]c2c1: N; 9.561
- [OH2+]Cc1ccc2nc(F)[nH]c2c1: O; 8.335

### OCc1ccc2nc[nH]c2c1

- OCc1ccc2[nH+]c[nH]c2c1: N; 9.992
- [OH2+]Cc1ccc2nc[nH]c2c1: O; 8.416

### OCc1nc2ccc(Br)cc2[nH]1

- OCc1[nH]c2cc(Br)ccc2[nH+]1: N; 9.869

### OCc1nc2ccc(C(F)(F)F)cc2[nH]1

- OCc1[nH]c2cc(C(F)(F)F)ccc2[nH+]1: N; 9.729